# Reaction energies, computed (isolated molecules, 298.15 K, machine-learned potential, ±0.7 kcal/mol)

{"reaction": "O=[N+]([O-])c1cccc(C=COc2ccccc2)c1 + methane, C = C=COc1ccccc1 + Cc1cccc([N+](=O)[O-])c1", "type": "exchange of groups with methane", "heat_of_reaction_kcal_per_mol": 6.9, "delta_g_kcal_per_mol": 2.9, "log10_k": -2.1}
{"reaction": "O=[N+]([O-])c1cccc(C=COc2ccccc2)c1 + hydrogen chloride, Cl = O=[N+]([O-])c1cccc(CC(Cl)Oc2ccccc2)c1", "type": "addition of hydrogen chloride to the C=C bond", "heat_of_reaction_kcal_per_mol": -13.5, "delta_g_kcal_per_mol": -2.4, "log10_k": 1.8}
{"reaction": "CN(CC=O)C1CCNCC1 + methane, C = formaldehyde, C=O + CCN(C)C1CCNCC1", "type": "exchange of groups with methane", "heat_of_reaction_kcal_per_mol": 10.7, "delta_g_kcal_per_mol": 9.7, "log10_k": -7.1}
{"reaction": "CN(CC=O)C1CCNCC1 + methane, C = acetaldehyde, CC=O + CN(C)C1CCNCC1", "type": "exchange of groups with methane", "heat_of_reaction_kcal_per_mol": 3.1, "delta_g_kcal_per_mol": 1.1, "log10_k": -0.8}
{"reaction": "CC(=O)OCCCN + water, O = acetic acid, CC(=O)O + NCCCO", "type": "hydrolysis of the C(=O)-O bond", "heat_of_reaction_kcal_per_mol": 1.8, "delta_g_kcal_per_mol": 1.2, "log10_k": -0.8}
{"reaction": "CC(=O)OCCCN + chlorine, ClCl = CC(=O)OC(Cl)CCN + hydrogen chloride, Cl", "type": "chlorination of a saturated carbon", "heat_of_reaction_kcal_per_mol": -31.1, "delta_g_kcal_per_mol": -30.1, "log10_k": 22.0}
{"reaction": "CC(=O)Nc1cccc2ccc(C)cc12 + chlorine, ClCl = CC(=O)Nc1cccc2ccc(CCl)cc12 + hydrogen chloride, Cl", "type": "chlorination of a saturated carbon", "heat_of_reaction_kcal_per_mol": -27.1, "delta_g_kcal_per_mol": -26.1, "log10_k": 19.1}
{"reaction": "CC(=O)Nc1cccc2ccc(C)cc12 + methane, C = ethane, CC + Cc1ccc2cccc(NC=O)c2c1", "type": "exchange of groups with methane", "heat_of_reaction_kcal_per_mol": 8.3, "delta_g_kcal_per_mol": 7.9, "log10_k": -5.8}
{"reaction": "COC(=O)CCCCC#N + chlorine, ClCl = N#CCCCCC(=O)OCCl + hydrogen chloride, Cl", "type": "chlorination of a saturated carbon", "heat_of_reaction_kcal_per_mol": -26.4, "delta_g_kcal_per_mol": -25.9, "log10_k": 19.0}
{"reaction": "COC(=O)CCCCC#N + chlorine, ClCl = COC(=O)CCCC(Cl)C#N + hydrogen chloride, Cl", "type": "chlorination of a saturated carbon", "heat_of_reaction_kcal_per_mol": -23.9, "delta_g_kcal_per_mol": -23.2, "log10_k": 17.0}